# Conformers (computed, isolated molecules, atoms numbered as in the SMILES, hydrogens last, machine-learned potential, ±0.004 eV)

## C#CCCC

| conformer | shape | relative energy (eV) |
| --- | --- | --- |
| 1 | C2-C3-C4-C5 -64° | 0.000 |
| 2 | C2-C3-C4-C5 -180° | 0.003 |

## C[C@H](Cc1ccc([N+](=O)[O-])cc1)OC(=O)CO

| conformer | shape | relative energy (eV) |
| --- | --- | --- |
| 1 | C1-C2-C3-C4 177°; C2-C3-C4-C5 -85°; C6-C7-N8-O9 180°; C1-C2-O13-C14 -87°; C2-O13-C14-O15 2°; hydrogen bond O17-H···O15 2.09 Å | 0.000 |
| 2 | C1-C2-C3-C4 -178°; C2-C3-C4-C5 -82°; C6-C7-N8-O9 1°; C1-C2-O13-C14 -136°; C2-O13-C14-O15 4°; hydrogen bond O17-H···O15 2.08 Å | 0.001 |
| 3 | C1-C2-C3-C4 -62°; C2-C3-C4-C5 -90°; C6-C7-N8-O9 178°; C1-C2-O13-C14 -159°; C2-O13-C14-O15 0°; hydrogen bond O17-H···O15 2.08 Å | 0.016 |
| 4 | C1-C2-C3-C4 67°; C2-C3-C4-C5 78°; C6-C7-N8-O9 -180°; C1-C2-O13-C14 -81°; C2-O13-C14-O15 -1°; hydrogen bond O17-H···O15 2.08 Å | 0.023 |
| 5 | C1-C2-C3-C4 -55°; C2-C3-C4-C5 -81°; C6-C7-N8-O9 0°; C1-C2-O13-C14 -81°; C2-O13-C14-O15 -1°; hydrogen bond O17-H···O15 2.08 Å | 0.028 |

## CS(=O)(=O)[C@H]1C(=O)NC(=O)[C@H]1C(N)=O

| conformer | shape | relative energy (eV) |
| --- | --- | --- |
| 1 | C1-S2-C5-C6 149°; C9-C11-C12-N13 -22°; C11-C12-N13-H21 11°; hydrogen bond N13-H···O10 2.00 Å | 0.000 |
| 2 | C1-S2-C5-C6 -28°; C9-C11-C12-N13 -110°; C11-C12-N13-H21 -176° | 0.059 |
| 3 | C1-S2-C5-C6 65°; C9-C11-C12-N13 11°; C11-C12-N13-H21 -11°; hydrogen bond N13-H···O10 2.15 Å | 0.124 |
| 4 | C1-S2-C5-C6 64°; C9-C11-C12-N13 -156°; C11-C12-N13-H21 -25°; hydrogen bond N13-H···O4 2.27 Å | 0.136 |

## CS(=O)(=O)[C@H]1C(=O)NC(=O)[C@@H]1C(N)=O

| conformer | shape | relative energy (eV) |
| --- | --- | --- |
| 1 | C1-S2-C5-C6 70°; C9-C11-C12-N13 55°; C11-C12-N13-H21 -16°; hydrogen bond N13-H···O10 2.20 Å | 0.000 |
| 2 | C1-S2-C5-C6 67°; C9-C11-C12-N13 158°; C11-C12-N13-H21 171°; hydrogen bond N13-H···O3 2.28 Å | 0.129 |
| 3 | C1-S2-C5-C6 174°; C9-C11-C12-N13 40°; C11-C12-N13-H21 -179°; hydrogen bond N13-H···O10 2.07 Å | 0.131 |
| 4 | C1-S2-C5-C6 -35°; C9-C11-C12-N13 55°; C11-C12-N13-H21 -175°; hydrogen bond N13-H···O10 2.20 Å | 0.208 |

## C#C[C@H]1CC[C@@H](c2ccco2)C1

| conformer | shape | relative energy (eV) |
| --- | --- | --- |
| 1 | C5-C6-C7-C8 -120° | 0.000 |
| 2 | C5-C6-C7-C8 113° | 0.019 |
| 3 | C5-C6-C7-C8 -119° | 0.022 |
| 4 | C5-C6-C7-C8 -123° | 0.026 |
| 5 | C5-C6-C7-C8 -121° | 0.028 |

## C=C[C@H](COC)OC(=O)CC1CCC1

| conformer | shape | relative energy (eV) |
| --- | --- | --- |
| 1 | C1-C2-C3-C4 -111°; C2-C3-C4-O5 -174°; C3-C4-O5-C6 -77°; C2-C3-O7-C8 -141°; C3-O7-C8-O9 8° | 0.000 |
| 2 | C1-C2-C3-C4 -112°; C2-C3-C4-O5 -175°; C3-C4-O5-C6 -78°; C2-C3-O7-C8 -142°; C3-O7-C8-O9 7° | 0.008 |
| 3 | C1-C2-C3-C4 -115°; C2-C3-C4-O5 -175°; C3-C4-O5-C6 -77°; C2-C3-O7-C8 -138°; C3-O7-C8-O9 3° | 0.037 |
| 4 | C1-C2-C3-C4 -116°; C2-C3-C4-O5 66°; C3-C4-O5-C6 179°; C2-C3-O7-C8 -153°; C3-O7-C8-O9 -1° | 0.061 |
| 5 | C1-C2-C3-C4 124°; C2-C3-C4-O5 67°; C3-C4-O5-C6 85°; C2-C3-O7-C8 -154°; C3-O7-C8-O9 -1° | 0.061 |